## Bonds broken and formed, computed (isolated molecules, 298.15 K, bond dissociation enthalpies in kJ/mol, ±3 kJ/mol)

O=C(CBr)Nc1cccc([N+](=O)[O-])c1 + chlorine (ClCl) → O=C(Nc1cccc([N+](=O)[O-])c1)C(Cl)Br + hydrogen chloride (Cl); broken C-H in O=C(CBr)Nc1cccc([N+](=O)[O-])c1 392, Cl-Cl in chlorine (ClCl) 242; formed C-Cl in O=C(Nc1cccc([N+](=O)[O-])c1)C(Cl)Br 298, H-Cl in hydrogen chloride (Cl) 431; ΔH 634 - 729 = -95 kJ/mol

O=C(CBr)Nc1ccccc1 + ammonia (N) → NBr + acetamidobenzene (CC(=O)Nc1ccccc1); broken Br-C in O=C(CBr)Nc1ccccc1 276, N-H in ammonia (N) 449; formed Br-N in NBr 218, C-H in acetamidobenzene (CC(=O)Nc1ccccc1) 410; ΔH 725 - 628 = 97 kJ/mol

O=C(CC(F)(F)F)Nc1cccc(C(F)(F)F)c1 + chlorine (ClCl) → O=C(CC(F)(F)F)Nc1ccc(Cl)c(C(F)(F)F)c1 + hydrogen chloride (Cl); broken C-H in O=C(CC(F)(F)F)Nc1cccc(C(F)(F)F)c1 481, Cl-Cl in chlorine (ClCl) 242; formed C-Cl in O=C(CC(F)(F)F)Nc1ccc(Cl)c(C(F)(F)F)c1 400, H-Cl in hydrogen chloride (Cl) 431; ΔH 723 - 831 = -108 kJ/mol